Conformers, calculated (gas phase, atoms numbered as in the SMILES, hydrogens last, ±0.1 kcal/mol)

CC(C)C/C=C\C(=O)CCN

conformer	shape	relative energy (kcal/mol)
1	C1-C2-C4-C5 -62°; C2-C4-C5-C6 -86°; C5-C6-C7-O8 11°; C6-C7-C9-C10 -178°; C7-C9-C10-N11 67°	0.00
2	C1-C2-C4-C5 60°; C2-C4-C5-C6 106°; C5-C6-C7-O8 -8°; C6-C7-C9-C10 179°; C7-C9-C10-N11 -67°	0.72
3	C1-C2-C4-C5 172°; C2-C4-C5-C6 109°; C5-C6-C7-O8 -15°; C6-C7-C9-C10 176°; C7-C9-C10-N11 -66°	0.78
4	C1-C2-C4-C5 59°; C2-C4-C5-C6 -156°; C5-C6-C7-O8 -12°; C6-C7-C9-C10 177°; C7-C9-C10-N11 -67°	1.40
5	C1-C2-C4-C5 -62°; C2-C4-C5-C6 -88°; C5-C6-C7-O8 14°; C6-C7-C9-C10 -179°; C7-C9-C10-N11 -176°	1.68

CC(C)C/C=C/C(=O)CCO

conformer	shape	relative energy (kcal/mol)
1	C1-C2-C4-C5 175°; C2-C4-C5-C6 122°; C5-C6-C7-O8 -178°; C6-C7-C9-C10 175°; C7-C9-C10-O11 64°; hydrogen bond O11-H···O8 2.13 Å	0.00
2	C1-C2-C4-C5 174°; C2-C4-C5-C6 119°; C5-C6-C7-O8 -2°; C6-C7-C9-C10 -174°; C7-C9-C10-O11 -64°; hydrogen bond O11-H···O8 2.15 Å	0.26
3	C1-C2-C4-C5 -63°; C2-C4-C5-C6 118°; C5-C6-C7-O8 -180°; C6-C7-C9-C10 -177°; C7-C9-C10-O11 -64°; hydrogen bond O11-H···O8 2.13 Å	0.65
4	C1-C2-C4-C5 -62°; C2-C4-C5-C6 -116°; C5-C6-C7-O8 1°; C6-C7-C9-C10 175°; C7-C9-C10-O11 63°; hydrogen bond O11-H···O8 2.14 Å	0.93
5	C1-C2-C4-C5 71°; C2-C4-C5-C6 11°; C5-C6-C7-O8 4°; C6-C7-C9-C10 176°; C7-C9-C10-O11 63°; hydrogen bond O11-H···O8 2.14 Å	1.28

CC(C)C/C=C\C(=O)CF

conformer	shape	relative energy (kcal/mol)
1	C1-C2-C4-C5 61°; C2-C4-C5-C6 89°; C5-C6-C7-O8 -16°; C6-C7-C9-F10 -1°	0.00
2	C1-C2-C4-C5 172°; C2-C4-C5-C6 111°; C5-C6-C7-O8 -16°; C6-C7-C9-F10 -2°	0.06
3	C1-C2-C4-C5 -59°; C2-C4-C5-C6 -106°; C5-C6-C7-O8 12°; C6-C7-C9-F10 0°	0.73
4	C1-C2-C4-C5 62°; C2-C4-C5-C6 88°; C5-C6-C7-O8 -14°; C6-C7-C9-F10 179°	1.41

CC(C)C/C=C\C(=O)CN

conformer	shape	relative energy (kcal/mol)
1	C1-C2-C4-C5 -67°; C2-C4-C5-C6 109°; C5-C6-C7-O8 -10°; C6-C7-C9-N10 -179°; C7-C9-N10-H24 62°	0.00
2	C1-C2-C4-C5 62°; C2-C4-C5-C6 88°; C5-C6-C7-O8 -14°; C6-C7-C9-N10 180°; C7-C9-N10-H24 57°	0.00
3	C1-C2-C4-C5 60°; C2-C4-C5-C6 106°; C5-C6-C7-O8 -9°; C6-C7-C9-N10 -179°; C7-C9-N10-H24 62°	0.67
4	C1-C2-C4-C5 -66°; C2-C4-C5-C6 107°; C5-C6-C7-O8 -13°; C6-C7-C9-N10 -180°; C7-C9-N10-H24 59°	0.67

CC(C)C/C=C/C(=O)CO

conformer	shape	relative energy (kcal/mol)
1	C1-C2-C4-C5 173°; C2-C4-C5-C6 120°; C5-C6-C7-O8 0°; C6-C7-C9-O10 -180°; C7-C9-O10-H24 0°; hydrogen bond O10-H···O8 2.01 Å	0.00
2	C1-C2-C4-C5 -175°; C2-C4-C5-C6 113°; C5-C6-C7-O8 0°; C6-C7-C9-O10 -179°; C7-C9-O10-H24 -1°; hydrogen bond O10-H···O8 2.01 Å	0.46
3	C1-C2-C4-C5 -175°; C2-C4-C5-C6 114°; C5-C6-C7-O8 -180°; C6-C7-C9-O10 -180°; C7-C9-O10-H24 -1°; hydrogen bond O10-H···O8 1.98 Å	0.50
4	C1-C2-C4-C5 62°; C2-C4-C5-C6 116°; C5-C6-C7-O8 0°; C6-C7-C9-O10 180°; C7-C9-O10-H24 1°; hydrogen bond O10-H···O8 2.01 Å	0.69
5	C1-C2-C4-C5 -63°; C2-C4-C5-C6 -116°; C5-C6-C7-O8 -179°; C6-C7-C9-O10 180°; C7-C9-O10-H24 1°; hydrogen bond O10-H···O8 1.98 Å	0.75

CC(C)C/C=C/C(=O)CS

conformer	shape	relative energy (kcal/mol)
1	C1-C2-C4-C5 174°; C2-C4-C5-C6 118°; C5-C6-C7-O8 179°; C6-C7-C9-S10 81°; C7-C9-S10-H24 60°	0.00
2	C1-C2-C4-C5 175°; C2-C4-C5-C6 126°; C5-C6-C7-O8 -1°; C6-C7-C9-S10 71°; C7-C9-S10-H24 60°	0.01
3	C1-C2-C4-C5 64°; C2-C4-C5-C6 -121°; C5-C6-C7-O8 180°; C6-C7-C9-S10 -178°; C7-C9-S10-H24 -2°	0.33
4	C1-C2-C4-C5 -64°; C2-C4-C5-C6 113°; C5-C6-C7-O8 179°; C6-C7-C9-S10 80°; C7-C9-S10-H24 59°	0.54
5	C1-C2-C4-C5 173°; C2-C4-C5-C6 119°; C5-C6-C7-O8 -173°; C6-C7-C9-S10 79°; C7-C9-S10-H24 -65°	0.87